**Conformers (computed, gas phase, atoms numbered as in the SMILES, hydrogens last, from a machine-learned potential, ±0.4 kJ/mol)**

**Cc1c(C(=O)O)c(S[C@]2(C)CS2)cc2ccc(Br)cc12**

{"conformer": "1", "shape": "C2-C3-C4-O5 79°; C3-C4-O6-H24 -178°; C3-C7-S8-C9 104°; C7-S8-C9-C10 -64°", "relative_energy_kj_per_mol": 0.0}
{"conformer": "2", "shape": "C2-C3-C4-O5 88°; C3-C4-O6-H24 -178°; C3-C7-S8-C9 86°; C7-S8-C9-C10 47°", "relative_energy_kj_per_mol": 3.1}
{"conformer": "3", "shape": "C2-C3-C4-O5 -90°; C3-C4-O6-H24 179°; C3-C7-S8-C9 112°; C7-S8-C9-C10 -62°", "relative_energy_kj_per_mol": 3.2}
{"conformer": "4", "shape": "C2-C3-C4-O5 -78°; C3-C4-O6-H24 177°; C3-C7-S8-C9 -103°; C7-S8-C9-C10 58°", "relative_energy_kj_per_mol": 3.7}
{"conformer": "5", "shape": "C2-C3-C4-O5 69°; C3-C4-O6-H24 -11°; C3-C7-S8-C9 -105°; C7-S8-C9-C10 -87°", "relative_energy_kj_per_mol": 4.5}

**Cc1c(C(=O)O)nnc(NO)c1/C=N/O**

{"conformer": "1", "shape": "C2-C3-C4-O5 3°; C3-C4-O6-H19 -1°; N8-C9-N10-O11 -11°; C9-N10-O11-H21 8°; C9-C12-C13-N14 -4°; hydrogen bond O6-H···N7 1.89 Å; hydrogen bond N10-H···N14 2.01 Å; hydrogen bond O11-H···N8 1.92 Å", "relative_energy_kj_per_mol": 0.0}
{"conformer": "2", "shape": "C2-C3-C4-O5 -2°; C3-C4-O6-H19 1°; N8-C9-N10-O11 124°; C9-N10-O11-H21 95°; C9-C12-C13-N14 12°; hydrogen bond O6-H···N7 1.91 Å; hydrogen bond O11-H···N14 1.89 Å", "relative_energy_kj_per_mol": 14.0}
{"conformer": "3", "shape": "C2-C3-C4-O5 -25°; C3-C4-O6-H19 177°; N8-C9-N10-O11 -12°; C9-N10-O11-H21 9°; C9-C12-C13-N14 0°; hydrogen bond N10-H···N14 2.00 Å; hydrogen bond O11-H···N8 1.91 Å", "relative_energy_kj_per_mol": 17.3}
{"conformer": "4", "shape": "C2-C3-C4-O5 -6°; C3-C4-O6-H19 2°; N8-C9-N10-O11 -124°; C9-N10-O11-H21 -131°; C9-C12-C13-N14 -144°; hydrogen bond O6-H···N7 1.91 Å", "relative_energy_kj_per_mol": 18.3}

**Cc1c(C(=O)O)nnc(NO)c1/C=N\O**

{"conformer": "1", "shape": "C2-C3-C4-O5 -1°; C3-C4-O6-H19 0°; N8-C9-N10-O11 10°; C9-N10-O11-H21 -5°; C9-C12-C13-N14 57°; hydrogen bond O6-H···N7 1.93 Å; hydrogen bond N10-H···O15 2.01 Å; hydrogen bond O11-H···N8 1.91 Å", "relative_energy_kj_per_mol": 0.0}
{"conformer": "2", "shape": "C2-C3-C4-O5 2°; C3-C4-O6-H19 -1°; N8-C9-N10-O11 -16°; C9-N10-O11-H21 12°; C9-C12-C13-N14 116°; hydrogen bond O6-H···N7 1.93 Å; hydrogen bond O11-H···N8 1.92 Å", "relative_energy_kj_per_mol": 11.3}
{"conformer": "3", "shape": "C2-C3-C4-O5 1°; C3-C4-O6-H19 -1°; N8-C9-N10-O11 17°; C9-N10-O11-H21 -14°; C9-C12-C13-N14 -67°; hydrogen bond O6-H···N7 1.93 Å; hydrogen bond O11-H···N8 1.93 Å", "relative_energy_kj_per_mol": 11.9}

**Cc1c(C(=O)OCS(N)(=O)=O)ccnc1F**

{"conformer": "1", "shape": "C2-C3-C4-O5 -146°; C3-C4-O6-C7 -178°; C4-O6-C7-S8 70°; O6-C7-S8-N9 -100°; C7-S8-N9-H22 -77°; hydrogen bond N9-H···O5 2.19 Å", "relative_energy_kj_per_mol": 0.0}
{"conformer": "2", "shape": "C2-C3-C4-O5 -30°; C3-C4-O6-C7 175°; C4-O6-C7-S8 -71°; O6-C7-S8-N9 101°; C7-S8-N9-H22 -55°; hydrogen bond N9-H···O5 2.20 Å", "relative_energy_kj_per_mol": 0.8}
{"conformer": "3", "shape": "C2-C3-C4-O5 -18°; C3-C4-O6-C7 172°; C4-O6-C7-S8 -103°; O6-C7-S8-N9 59°; C7-S8-N9-H22 -127°", "relative_energy_kj_per_mol": 1.2}
{"conformer": "4", "shape": "C2-C3-C4-O5 -23°; C3-C4-O6-C7 -174°; C4-O6-C7-S8 97°; O6-C7-S8-N9 65°; C7-S8-N9-H22 -115°", "relative_energy_kj_per_mol": 2.6}
{"conformer": "5", "shape": "C2-C3-C4-O5 -15°; C3-C4-O6-C7 173°; C4-O6-C7-S8 -99°; O6-C7-S8-N9 -64°; C7-S8-N9-H22 -113°", "relative_energy_kj_per_mol": 3.4}

**Cc1c([C@](C)(CCO)[C@H](F)S(N)(=O)=O)[nH]c(C(F)(F)F)c1CO**

{"conformer": "1", "shape": "C2-C3-C4-C5 -52°; C3-C4-C6-C7 -78°; C4-C6-C7-O8 73°; C6-C7-O8-H34 -102°; C3-C4-C9-F10 162°; hydrogen bond O8-H···O14 1.93 Å; hydrogen bond N15-H···O8 1.82 Å", "relative_energy_kj_per_mol": 0.0}
{"conformer": "2", "shape": "C2-C3-C4-C5 165°; C3-C4-C6-C7 -161°; C4-C6-C7-O8 -59°; C6-C7-O8-H34 -176°; C3-C4-C9-F10 73°", "relative_energy_kj_per_mol": 3.3}
{"conformer": "3", "shape": "C2-C3-C4-C5 -13°; C3-C4-C6-C7 173°; C4-C6-C7-O8 59°; C6-C7-O8-H34 60°; C3-C4-C9-F10 74°", "relative_energy_kj_per_mol": 6.3}
{"conformer": "4", "shape": "C2-C3-C4-C5 -47°; C3-C4-C6-C7 -79°; C4-C6-C7-O8 68°; C6-C7-O8-H34 -100°; C3-C4-C9-F10 161°; hydrogen bond O8-H···O14 1.94 Å; hydrogen bond N15-H···O8 1.84 Å", "relative_energy_kj_per_mol": 7.5}
{"conformer": "5", "shape": "C2-C3-C4-C5 173°; C3-C4-C6-C7 73°; C4-C6-C7-O8 -49°; C6-C7-O8-H34 -45°; C3-C4-C9-F10 -65°", "relative_energy_kj_per_mol": 16.5}

**Cc1c(C(C)C)cnc(CO)c1Cl**

{"conformer": "1", "shape": "C2-C3-C4-C5 89°; N8-C9-C10-O11 0°; C9-C10-O11-H27 0°; hydrogen bond O11-H···N8 1.97 Å", "relative_energy_kj_per_mol": 0.0}
{"conformer": "2", "shape": "C2-C3-C4-C5 -66°; N8-C9-C10-O11 -1°; C9-C10-O11-H27 1°; hydrogen bond O11-H···N8 1.97 Å", "relative_energy_kj_per_mol": 5.0}